Computed conformers (isolated molecules, atoms numbered as in the SMILES, hydrogens last, ±0.1 kcal/mol):

CN(C)C[C@@H](N)CCl:

conformer: shape | energy above the lowest (kcal/mol)
- 1: C1-N2-C4-C5 -164°; N2-C4-C5-N6 60°; C4-C5-N6-H18 -171°; C4-C5-C7-Cl8 176° | 0.00
- 2: C1-N2-C4-C5 -165°; N2-C4-C5-N6 54°; C4-C5-N6-H18 -42°; C4-C5-C7-Cl8 -64° | 0.58
- 3: C1-N2-C4-C5 162°; N2-C4-C5-N6 179°; C4-C5-N6-H18 64°; C4-C5-C7-Cl8 -63° | 0.94
- 4: C1-N2-C4-C5 -111°; N2-C4-C5-N6 -59°; C4-C5-N6-H18 178°; C4-C5-C7-Cl8 64° | 1.54
- 5: C1-N2-C4-C5 -166°; N2-C4-C5-N6 58°; C4-C5-N6-H18 -44°; C4-C5-C7-Cl8 -57° | 2.15

C=Cc1ccc(OP(=O)(O)O)o1:

- 1: C1-C2-C3-C4 180°; C5-C6-O7-P8 -37°; C6-O7-P8-O9 54°; O7-P8-O10-H18 -98°; O7-P8-O11-H19 143° | 0.00
- 2: C1-C2-C3-C4 -178°; C5-C6-O7-P8 -129°; C6-O7-P8-O9 51°; O7-P8-O10-H18 64°; O7-P8-O11-H19 -110° | 0.86
- 3: C1-C2-C3-C4 178°; C5-C6-O7-P8 134°; C6-O7-P8-O9 -171°; O7-P8-O10-H18 -99°; O7-P8-O11-H19 -42° | 1.11
- 4: C1-C2-C3-C4 180°; C5-C6-O7-P8 0°; C6-O7-P8-O9 -180°; O7-P8-O10-H18 92°; O7-P8-O11-H19 -98° | 1.63
- 5: C1-C2-C3-C4 -176°; C5-C6-O7-P8 -125°; C6-O7-P8-O9 48°; O7-P8-O10-H18 77°; O7-P8-O11-H19 64° | 1.83